**Computed vibrations (gas phase, harmonic)**

C=C[C@@H](N/C=C\CCO)C(F)F, C8H13F2NO:

Frequencies (harmonic, cm-1): 39, 48, 60, 88, 103, 121, 152, 221, 234, 249, 308, 324, 388, 418, 439, 526, 561, 564, 587, 668, 695, 748, 776, 852, 894, 910, 950, 961, 1010, 1017, 1032, 1044, 1077, 1094, 1116, 1164, 1182, 1206, 1214, 1250, 1288, 1318, 1333, 1334, 1353, 1383, 1392, 1414, 1419, 1435, 1455, 1490, 1508, 1519, 1694, 1710, 3012, 3020, 3036, 3077, 3104, 3117, 3156, 3168, 3175, 3194, 3248, 3561, 3804
Zero-point energy: 130.1 kcal/mol
Entropy at 298.15 K (vibrations below 60 cm^-1 counted as 60): 480.4 J/(mol K)
Rotational constants (GHz): 1.467, 0.499, 0.431

O=C1OC[C@@H](C(F)F)[C@H]1c1cccs1, C9H8F2O2S:

Frequencies (harmonic, cm-1): 34, 59, 76, 86, 144, 167, 202, 242, 266, 297, 374, 462, 503, 534, 565, 614, 627, 647, 712, 727, 759, 789, 831, 858, 866, 876, 895, 925, 986, 1042, 1064, 1070, 1097, 1108, 1116, 1148, 1165, 1203, 1238, 1252, 1276, 1287, 1348, 1376, 1394, 1405, 1416, 1433, 1482, 1530, 1584, 1856, 3029, 3074, 3103, 3117, 3147, 3222, 3237, 3257
Zero-point energy: 100.4 kcal/mol
Entropy at 298.15 K (vibrations below 60 cm^-1 counted as 60): 461.7 J/(mol K)
Rotational constants (GHz): 0.940, 0.501, 0.417